Calculated tautomers (isolated molecules, 298.15 K, machine-learned potential, ±0.5 kcal/mol)

tautomer A,tautomer B,ΔH (A to B) (kcal/mol),ΔG (A to B) (kcal/mol)
O=CC1CN(Cl)CCO1,OC=C1CN(Cl)CCO1,6.1,6.7
CON1CC(C=O)CC1=O,CON1CC(=CO)CC1=O,7.7,7.7
CON1CC(C=O)CC1=O,CON1CC(=CO)C=C1O,24.0,24.2
CON1CC(C=O)CC1=O,CON1CC(C=O)C=C1O,19.0,19.1
O=C(O)c1cc(S)ccn1,O=C(O)c1cc(=S)cc[nH]1,7.1,7.2
O=C(O)c1cc(S)ccn1,O=C(O)C1=NC=CC(=S)C1,26.4,26.1
CNc1ncccc1Cl,CN=c1[nH]cccc1Cl,17.4,17.7